# Enthalpies of isomers of C9H14O (computed, isolated molecules, 298.15 K, machine-learned potential, ±0.2 kcal/mol)

isomer                    ΔH relative to the lowest isomer listed (kcal/mol)
C=C/C=C/[C@@H](C=O)C(C)C  0.0
C=C/C=C\[C@@H](C=O)C(C)C  1.2